Conformers (computed, isolated molecules, atoms numbered as in the SMILES, hydrogens last, ±0.4 kJ/mol)

CN(C)CC(=O)SCC#N:

conformer: shape | relative energy (kJ/mol)
1: C1-N2-C4-C5 154°; N2-C4-C5-O6 159°; C4-C5-S7-C8 -178°; C5-S7-C8-C9 -81° | 0.0
2: C1-N2-C4-C5 -67°; N2-C4-C5-O6 68°; C4-C5-S7-C8 174°; C5-S7-C8-C9 -79° | 10.9
3: C1-N2-C4-C5 -65°; N2-C4-C5-O6 0°; C4-C5-S7-C8 -180°; C5-S7-C8-C9 -179° | 13.0
4: C1-N2-C4-C5 61°; N2-C4-C5-O6 17°; C4-C5-S7-C8 -176°; C5-S7-C8-C9 -165° | 13.2
5: C1-N2-C4-C5 59°; N2-C4-C5-O6 62°; C4-C5-S7-C8 179°; C5-S7-C8-C9 -175° | 13.9

CN(C)CC(=O)SCCCO:

1: C1-N2-C4-C5 157°; N2-C4-C5-O6 157°; C4-C5-S7-C8 -176°; C5-S7-C8-C9 -74°; S7-C8-C9-C10 152°; hydrogen bond O11-H···O6 2.13 Å | 0.0
2: C1-N2-C4-C5 78°; N2-C4-C5-O6 -155°; C4-C5-S7-C8 175°; C5-S7-C8-C9 -80°; S7-C8-C9-C10 178° | 4.9
3: C1-N2-C4-C5 169°; N2-C4-C5-O6 -8°; C4-C5-S7-C8 177°; C5-S7-C8-C9 -79°; S7-C8-C9-C10 -65° | 9.5
4: C1-N2-C4-C5 64°; N2-C4-C5-O6 2°; C4-C5-S7-C8 179°; C5-S7-C8-C9 -80°; S7-C8-C9-C10 178° | 11.4
5: C1-N2-C4-C5 -74°; N2-C4-C5-O6 82°; C4-C5-S7-C8 175°; C5-S7-C8-C9 100°; S7-C8-C9-C10 -93°; hydrogen bond O11-H···O6 1.92 Å | 12.2

CN(C)CC(=O)SCS(C)(=O)=O:

1: C1-N2-C4-C5 159°; N2-C4-C5-O6 157°; C4-C5-S7-C8 179°; C5-S7-C8-S9 -78°; S7-C8-S9-C10 122° | 0.0
2: C1-N2-C4-C5 -76°; N2-C4-C5-O6 87°; C4-C5-S7-C8 174°; C5-S7-C8-S9 -98°; S7-C8-S9-C10 60° | 4.8
3: C1-N2-C4-C5 -72°; N2-C4-C5-O6 40°; C4-C5-S7-C8 -179°; C5-S7-C8-S9 99°; S7-C8-S9-C10 -63° | 5.7
4: C1-N2-C4-C5 73°; N2-C4-C5-O6 -6°; C4-C5-S7-C8 177°; C5-S7-C8-S9 99°; S7-C8-S9-C10 -64° | 7.3
5: C1-N2-C4-C5 -60°; N2-C4-C5-O6 80°; C4-C5-S7-C8 173°; C5-S7-C8-S9 -77°; S7-C8-S9-C10 124° | 10.4

CN(C)CC(=O)SCc1ccco1:

1: C1-N2-C4-C5 -79°; N2-C4-C5-O6 157°; C4-C5-S7-C8 -178°; C5-S7-C8-C9 -83°; S7-C8-C9-C10 96° | 0.0
2: C1-N2-C4-C5 -80°; N2-C4-C5-O6 156°; C4-C5-S7-C8 -174°; C5-S7-C8-C9 81°; S7-C8-C9-C10 -98° | 0.4
3: C1-N2-C4-C5 -67°; N2-C4-C5-O6 69°; C4-C5-S7-C8 173°; C5-S7-C8-C9 -81°; S7-C8-C9-C10 97° | 6.6
4: C1-N2-C4-C5 -172°; N2-C4-C5-O6 52°; C4-C5-S7-C8 179°; C5-S7-C8-C9 -81°; S7-C8-C9-C10 95° | 10.4
5: C1-N2-C4-C5 67°; N2-C4-C5-O6 -7°; C4-C5-S7-C8 179°; C5-S7-C8-C9 177°; S7-C8-C9-C10 106° | 13.2

CN(C)CSC(=O)CC(F)F:

1: C1-N2-C4-S5 -64°; N2-C4-S5-C6 -98°; C4-S5-C6-O7 -1°; S5-C6-C8-C9 -132°; C6-C8-C9-F10 68° | 0.0
2: C1-N2-C4-S5 -64°; N2-C4-S5-C6 -97°; C4-S5-C6-O7 -3°; S5-C6-C8-C9 147°; C6-C8-C9-F10 -71° | 1.2
3: C1-N2-C4-S5 -65°; N2-C4-S5-C6 -172°; C4-S5-C6-O7 -1°; S5-C6-C8-C9 138°; C6-C8-C9-F10 -70° | 10.5
4: C1-N2-C4-S5 -72°; N2-C4-S5-C6 103°; C4-S5-C6-O7 1°; S5-C6-C8-C9 -135°; C6-C8-C9-F10 -174° | 14.4

CN(C)CSC(=O)CC1CCC1:

1: C1-N2-C4-S5 63°; N2-C4-S5-C6 97°; C4-S5-C6-O7 2°; S5-C6-C8-C9 101°; C6-C8-C9-C10 -71° | 0.0
2: C1-N2-C4-S5 63°; N2-C4-S5-C6 97°; C4-S5-C6-O7 2°; S5-C6-C8-C9 -170°; C6-C8-C9-C10 173° | 2.0
3: C1-N2-C4-S5 63°; N2-C4-S5-C6 98°; C4-S5-C6-O7 2°; S5-C6-C8-C9 175°; C6-C8-C9-C10 -73° | 4.9
4: C1-N2-C4-S5 65°; N2-C4-S5-C6 -177°; C4-S5-C6-O7 -2°; S5-C6-C8-C9 157°; C6-C8-C9-C10 -70° | 12.2
5: C1-N2-C4-S5 168°; N2-C4-S5-C6 101°; C4-S5-C6-O7 3°; S5-C6-C8-C9 90°; C6-C8-C9-C10 64° | 13.8